# Computed conformers (isolated molecules, atoms numbered as in the SMILES, hydrogens last, ±0.4 kJ/mol)

## CCCSCCOC

conformer: shape | relative energy (kJ/mol)
1: C1-C2-C3-S4 -177°; C2-C3-S4-C5 -60°; C3-S4-C5-C6 -69°; S4-C5-C6-O7 73°; C5-C6-O7-C8 180° | 0.00
2: C1-C2-C3-S4 -59°; C2-C3-S4-C5 -57°; C3-S4-C5-C6 -72°; S4-C5-C6-O7 72°; C5-C6-O7-C8 -179° | 0.69
3: C1-C2-C3-S4 -59°; C2-C3-S4-C5 -58°; C3-S4-C5-C6 -67°; S4-C5-C6-O7 -178°; C5-C6-O7-C8 -180° | 1.38
4: C1-C2-C3-S4 -178°; C2-C3-S4-C5 -170°; C3-S4-C5-C6 -80°; S4-C5-C6-O7 68°; C5-C6-O7-C8 -180° | 1.41
5: C1-C2-C3-S4 -179°; C2-C3-S4-C5 -175°; C3-S4-C5-C6 -76°; S4-C5-C6-O7 179°; C5-C6-O7-C8 179° | 1.70

## CCCSCO

1: C1-C2-C3-S4 178°; C2-C3-S4-C5 75°; C3-S4-C5-O6 64°; S4-C5-O6-H16 53° | 0.00
2: C1-C2-C3-S4 -67°; C2-C3-S4-C5 -79°; C3-S4-C5-O6 -65°; S4-C5-O6-H16 -53° | 0.26
3: C1-C2-C3-S4 180°; C2-C3-S4-C5 -177°; C3-S4-C5-O6 66°; S4-C5-O6-H16 54° | 1.67
4: C1-C2-C3-S4 63°; C2-C3-S4-C5 167°; C3-S4-C5-O6 -66°; S4-C5-O6-H16 -52° | 2.44
5: C1-C2-C3-S4 65°; C2-C3-S4-C5 -178°; C3-S4-C5-O6 67°; S4-C5-O6-H16 52° | 2.96

## CCCSCS(C)(=O)=O

1: C1-C2-C3-S4 56°; C2-C3-S4-C5 54°; C3-S4-C5-S6 71°; S4-C5-S6-C7 59° | 0.00
2: C1-C2-C3-S4 -178°; C2-C3-S4-C5 180°; C3-S4-C5-S6 79°; S4-C5-S6-C7 60° | 0.78
3: C1-C2-C3-S4 -65°; C2-C3-S4-C5 95°; C3-S4-C5-S6 77°; S4-C5-S6-C7 58° | 2.56
4: C1-C2-C3-S4 -178°; C2-C3-S4-C5 -114°; C3-S4-C5-S6 71°; S4-C5-S6-C7 57° | 3.12
5: C1-C2-C3-S4 175°; C2-C3-S4-C5 56°; C3-S4-C5-S6 70°; S4-C5-S6-C7 177° | 10.01

## CCCSC[SiH3]

1: C1-C2-C3-S4 63°; C2-C3-S4-C5 67°; C3-S4-C5-Si6 172° | 0.00
2: C1-C2-C3-S4 -179°; C2-C3-S4-C5 -70°; C3-S4-C5-Si6 -175° | 0.03
3: C1-C2-C3-S4 -180°; C2-C3-S4-C5 -180°; C3-S4-C5-Si6 179° | 1.00
4: C1-C2-C3-S4 65°; C2-C3-S4-C5 75°; C3-S4-C5-Si6 81° | 2.01
5: C1-C2-C3-S4 -65°; C2-C3-S4-C5 -180°; C3-S4-C5-Si6 179° | 2.18